## Conformers (computed, isolated molecules, atoms numbered as in the SMILES, hydrogens last, machine-learned potential, ±0.4 kJ/mol)

### CP(C)[C@H]1C[C@]2(C(F)F)CNC[C@]23OCCCC[C@@H]13

conformer: shape, ΔE (kJ/mol)
- 1: C1-P2-C4-C5 155°; C5-C6-C7-F8 -158°, 0.00
- 2: C1-P2-C4-C5 154°; C5-C6-C7-F8 -42°, 3.09
- 3: C1-P2-C4-C5 128°; C5-C6-C7-F8 68°, 9.19
- 4: C1-P2-C4-C5 -177°; C5-C6-C7-F8 92°, 15.77
- 5: C1-P2-C4-C5 146°; C5-C6-C7-F8 78°, 18.69

### CP(C)[C@H]1C[C@]2(C(F)F)CNC[C@@]23OCCCC[C@@H]13

- 1: C1-P2-C4-C5 173°; C5-C6-C7-F8 -51°, 0.00
- 2: C1-P2-C4-C5 75°; C5-C6-C7-F8 -52°, 4.09
- 3: C1-P2-C4-C5 -26°; C5-C6-C7-F8 -65°, 9.00
- 4: C1-P2-C4-C5 74°; C5-C6-C7-F8 -176°, 15.85
- 5: C1-P2-C4-C5 -59°; C5-C6-C7-F8 53°, 17.44

### CP(C)[C@H]1C[C@@]2(C(F)F)CNC[C@]23OCCCC[C@H]13

- 1: C1-P2-C4-C5 68°; C5-C6-C7-F8 69°, 0.00
- 2: C1-P2-C4-C5 -52°; C5-C6-C7-F8 -50°, 3.86
- 3: C1-P2-C4-C5 169°; C5-C6-C7-F8 -44°, 4.26
- 4: C1-P2-C4-C5 -175°; C5-C6-C7-F8 -49°, 5.64
- 5: C1-P2-C4-C5 -74°; C5-C6-C7-F8 -49°, 10.46

### CP(C)[C@H]1C[C@@]2(C(F)F)CNC[C@]23OCCCC[C@@H]13

- 1: C1-P2-C4-C5 61°; C5-C6-C7-F8 67°, 0.00
- 2: C1-P2-C4-C5 68°; C5-C6-C7-F8 65°, 0.13
- 3: C1-P2-C4-C5 -51°; C5-C6-C7-F8 68°, 6.48
- 4: C1-P2-C4-C5 152°; C5-C6-C7-F8 177°, 14.02
- 5: C1-P2-C4-C5 159°; C5-C6-C7-F8 49°, 17.56